Computed reaction thermochemistry (isolated molecules, 298.15 K, ±0.02 to 0.05 eV):

reaction	type	ΔH (eV)	Gibbs energy of reaction (eV)
CCC1C2C=CC=CC21 + bromine, BrBr → CCC1C2C=CC(Br)C(Br)C21	addition of bromine to the C=C bond	-0.973	-0.479
CCC1C2C=CC=CC21 + water, O → CCC1C2C=CCC(O)C21	addition of water to the C=C bond	-0.207	0.290
CCC1C2C=CC=CC21 + hydrogen, [H][H] → CCC1CC=CC=CC1	opening of the three-membered ring with hydrogen	-1.115	-0.752
CCC1C2C=CC=CC21 + hydrogen, [H][H] → CCCC1C=CC=CC1	opening of the three-membered ring with hydrogen	-1.224	-0.883
CCC1C2C=CC=CC21 + hydrogen, [H][H] → CCC1C2C=CCCC21	hydrogenation of the C=C bond	-0.844	-0.472
CCC1C2C=CC=CC21 + ethylene, C=C → CCC1C2C3C=CC(CC3)C12	Diels-Alder reaction with ethylene	-1.104	-0.498
CCC1C2C=CC=CC21 + hydrogen bromide, Br → CCC1C2C=CCC(Br)C21	addition of hydrogen bromide to the C=C bond	-0.521	-0.054
CCC1C2C=CC=CC21 + hydrogen chloride, Cl → CCC1C2C=CCC(Cl)C21	addition of hydrogen chloride to the C=C bond	-0.425	0.040
CC(C)(C)Cc1cccc(-c2ccc(F)cc2)c1 + chlorine, ClCl → CC(C)(C)Cc1cccc(-c2ccc(F)cc2Cl)c1 + hydrogen chloride, Cl	chlorination of the aromatic ring	-1.192	-1.156
CC(C)(C)Cc1cccc(-c2ccc(F)cc2)c1 + chlorine, ClCl → CC(C)(C)C(Cl)c1cccc(-c2ccc(F)cc2)c1 + hydrogen chloride, Cl	chlorination of a saturated carbon	-1.262	-1.220
CC(C)(C)Cc1cccc(-c2ccc(F)cc2)c1 + methane, C → neopentane, CC(C)(C)C + Cc1cccc(-c2ccc(F)cc2)c1	exchange of groups with methane	0.124	0.031
CC(C)(C)Cc1cccc(-c2ccc(F)cc2)c1 + nitric acid, O[N+](=O)[O-] → CC(C)(C)Cc1cccc(-c2ccc(F)cc2)c1[N+](=O)[O-] + water, O	nitration of the aromatic ring with nitric acid	-1.104	-1.018
CC(C)(C)Cc1cccc(-c2ccc(F)cc2)c1 + chlorine, ClCl → CC(C)(C)Cc1cccc(-c2ccc(F)c(Cl)c2)c1 + hydrogen chloride, Cl	chlorination of the aromatic ring	-1.163	-1.129
CC(C)(C)Cc1cccc(-c2ccc(F)cc2)c1 + chlorine, ClCl → CC(C)(CCl)Cc1cccc(-c2ccc(F)cc2)c1 + hydrogen chloride, Cl	chlorination of a saturated carbon	-1.299	-1.249
CC(C)(C)Cc1cccc(-c2ccc(F)cc2)c1 + methane, C → ethane, CC + CC(C)Cc1cccc(-c2ccc(F)cc2)c1	exchange of groups with methane	0.220	0.146
CC(C)(C)Cc1cccc(-c2ccc(F)cc2)c1 + nitric acid, O[N+](=O)[O-] → CC(C)(C)Cc1cc(-c2ccc(F)cc2)cc([N+](=O)[O-])c1 + water, O	nitration of the aromatic ring with nitric acid	-1.342	-1.277
N#Cc1cccc2ccc(C(F)(F)F)cc12 + water, O → NC(=O)c1cccc2ccc(C(F)(F)F)cc12	addition of water to the C≡N bond	-0.695	-0.200
N#Cc1cccc2ccc(C(F)(F)F)cc12 + methane, C → Cc1ccc2cccc(C#N)c2c1 + fluoroform, FC(F)F	exchange of groups with methane	0.159	0.064
N#Cc1cccc2ccc(C(F)(F)F)cc12 + methane, C → hydrogen cyanide, C#N + Cc1cccc2ccc(C(F)(F)F)cc12	exchange of groups with methane	0.345	0.328
N#Cc1cccc2ccc(C(F)(F)F)cc12 + nitric acid, O[N+](=O)[O-] → N#Cc1ccc([N+](=O)[O-])c2ccc(C(F)(F)F)cc12 + water, O	nitration of the aromatic ring with nitric acid	-1.025	-0.965
N#Cc1cccc2ccc(C(F)(F)F)cc12 + chlorine, ClCl → N#Cc1c(Cl)ccc2ccc(C(F)(F)F)cc12 + hydrogen chloride, Cl	chlorination of the aromatic ring	-1.177	-1.151
N#Cc1cccc2ccc(C(F)(F)F)cc12 + nitric acid, O[N+](=O)[O-] → N#Cc1cccc2cc([N+](=O)[O-])c(C(F)(F)F)cc12 + water, O	nitration of the aromatic ring with nitric acid	-0.901	-0.825
N#Cc1cccc2ccc(C(F)(F)F)cc12 + chlorine, ClCl → N#Cc1ccc(Cl)c2ccc(C(F)(F)F)cc12 + hydrogen chloride, Cl	chlorination of the aromatic ring	-1.221	-1.198
C#CC1CCC(OC(C)=O)CC1CC + chlorine, ClCl → C#CC1CCC(OC(=O)CCl)CC1CC + hydrogen chloride, Cl	chlorination of a saturated carbon	-0.996	-0.943
C#CC1CCC(OC(C)=O)CC1CC + hydrogen, [H][H] → C=CC1CCC(OC(C)=O)CC1CC	hydrogenation of the C#C bond to C=C	-1.713	-1.342
C#CC1CCC(OC(C)=O)CC1CC + chlorine, ClCl → C#CC1CCC(OC(C)=O)C(Cl)C1CC + hydrogen chloride, Cl	chlorination of a saturated carbon	-1.287	-1.247
C#CC1CCC(OC(C)=O)CC1CC + methane, C → C#CC1CCC(OC=O)CC1CC + ethane, CC	exchange of groups with methane	0.429	0.421
C#CC1CCC(OC(C)=O)CC1CC + methane, C → acetylene, C#C + CCC1CC(OC(C)=O)CCC1C	exchange of groups with methane	0.375	0.386
C#CC1CCC(OC(C)=O)CC1CC + water, O → C#CC1CCC(O)CC1CC + acetic acid, CC(=O)O	hydrolysis of the C(=O)-O bond	0.196	0.134
COC(=O)c1cccc(C#N)n1 + chlorine, ClCl → COC(=O)c1ccc(Cl)c(C#N)n1 + hydrogen chloride, Cl	chlorination of the aromatic ring	-1.148	-1.125
COC(=O)c1cccc(C#N)n1 + water, O → COC(=O)c1cccc(C(N)=O)n1	addition of water to the C≡N bond	-1.108	-0.612
COC(=O)c1cccc(C#N)n1 + nitric acid, O[N+](=O)[O-] → COC(=O)c1cc([N+](=O)[O-])cc(C#N)n1 + water, O	nitration of the aromatic ring with nitric acid	-1.071	-1.011
COC(=O)c1cccc(C#N)n1 + water, O → methanol, CO + N#Cc1cccc(C(=O)O)n1	hydrolysis of the C(=O)-O bond	0.124	0.084
COC(=O)c1cccc(C#N)n1 + chlorine, ClCl → COC(=O)c1nc(C#N)ccc1Cl + hydrogen chloride, Cl	chlorination of the aromatic ring	-1.006	-0.990
COC(=O)c1cccc(C#N)n1 + chlorine, ClCl → N#Cc1cccc(C(=O)OCCl)n1 + hydrogen chloride, Cl	chlorination of a saturated carbon	-1.191	-1.154
COc1ccc(N)nn1 + nitric acid, O[N+](=O)[O-] → COc1cc([N+](=O)[O-])c(N)nn1 + water, O	nitration of the aromatic ring with nitric acid	-1.176	-1.112
COc1ccc(N)nn1 + chlorine, ClCl → COc1nnc(N)cc1Cl + hydrogen chloride, Cl	chlorination of the aromatic ring	-1.178	-1.157
COc1ccc(N)nn1 + nitric acid, O[N+](=O)[O-] → COc1nnc(N)cc1[N+](=O)[O-] + water, O	nitration of the aromatic ring with nitric acid	-0.943	-0.895
COc1ccc(N)nn1 + chlorine, ClCl → COc1cc(Cl)c(N)nn1 + hydrogen chloride, Cl	chlorination of the aromatic ring	-1.267	-1.243
COc1ccc(N)nn1 + chlorine, ClCl → Nc1ccc(OCCl)nn1 + hydrogen chloride, Cl	chlorination of a saturated carbon	-1.264	-1.243
CS(=O)C1C=CC=C1 + chlorine, ClCl → O=S(CCl)C1C=CC=C1 + hydrogen chloride, Cl	chlorination of a saturated carbon	-1.055	-1.016
CS(=O)C1C=CC=C1 + hydrogen chloride, Cl → CS(=O)C1C=CCC1Cl	addition of hydrogen chloride to the C=C bond	-0.490	-0.017
CS(=O)C1C=CC=C1 + water, O → CS(=O)C1C=CC(O)C1	addition of water to the C=C bond	-0.272	0.226
CS(=O)C1C=CC=C1 + ethylene, C=C → CS(=O)C1C2C=CC1CC2	Diels-Alder reaction with ethylene	-1.087	-0.477
CS(=O)C1C=CC=C1 + chlorine, ClCl → CS(=O)C1(Cl)C=CC=C1 + hydrogen chloride, Cl	chlorination of a saturated carbon	-1.112	-1.075
CS(=O)C1C=CC=C1 + water, O → CS(=O)C1C=CCC1O	addition of water to the C=C bond	-0.377	0.167
CS(=O)C1C=CC=C1 + hydrogen chloride, Cl → CS(=O)C1C=CC(Cl)C1	addition of hydrogen chloride to the C=C bond	-0.516	-0.044
CS(=O)C1C=CC=C1 + hydrogen, [H][H] → CS(=O)C1C=CCC1	hydrogenation of the C=C bond	-1.114	-0.730
OCC1CCCC(C(F)(F)F)C1 + methane, C → CC1CCCC(C(F)(F)F)C1 + methanol, CO	exchange of groups with methane	0.226	0.146
OCC1CCCC(C(F)(F)F)C1 → C=C1CCCC(C(F)(F)F)C1 + water, O	loss of water	0.303	-0.175
OCC1CCCC(C(F)(F)F)C1 + chlorine, ClCl → OCC1(Cl)CCCC(C(F)(F)F)C1 + hydrogen chloride, Cl	chlorination of a saturated carbon	-1.498	-1.439
OCC1CCCC(C(F)(F)F)C1 → O=CC1CCCC(C(F)(F)F)C1 + hydrogen, [H][H]	loss of hydrogen from the alcohol	0.758	0.389
OCC1CCCC(C(F)(F)F)C1 + chlorine, ClCl → OCC1CCCC(C(F)(F)F)C1Cl + hydrogen chloride, Cl	chlorination of a saturated carbon	-1.240	-1.197
OCC1CCCC(C(F)(F)F)C1 + methane, C → CC1CCCC(CO)C1 + fluoroform, FC(F)F	exchange of groups with methane	0.433	0.358